Calculated dissociation curves (gas phase, molecules kept rigid in the shapes that they have in contact, zero with the same shapes far apart, ±0.1 kcal/mol):

CS(C)=O and O=S=O, O···S

distance (Å): energy (kcal/mol)
2.13: -6.1
2.33: -8.8
2.53: -9.5
2.73: -9.1
2.93: -8.1
3.23: -6.4
3.53: -4.8
4.03: -3.0
4.53: -2.0
5.53: -0.9
6.53: -0.5
8.53: -0.2

CC(C)[C@@H]1C=N1 and S, N···S

3.17: -1.8
3.37: -3.3
3.57: -3.6
3.77: -3.5
3.97: -3.1
4.27: -2.4
4.57: -1.8
5.07: -1.1
5.57: -0.7
6.57: -0.3
7.57: -0.2
9.57: -0.1

CC(N)=O and C=CC=O, H···O

1.55: -3.2
1.75: -7.9
1.95: -9.0
2.15: -8.4
2.35: -7.3
2.65: -5.6
2.95: -4.2
3.45: -2.6
3.95: -1.7
4.95: -0.8
5.95: -0.5
7.95: -0.2

C=C[C@@H](F)C=O and NC=O, O···H

1.59: -3.1
1.79: -7.7
1.99: -8.7
2.19: -8.1
2.39: -7.1
2.69: -5.5
2.99: -4.1
3.49: -2.5
3.99: -1.6
4.99: -0.8
5.99: -0.4
7.99: -0.2

C/N=C/Br and CC(=O)O, N···H

1.43: -3.2
1.63: -9.2
1.83: -10.5
2.03: -9.8
2.23: -8.5
2.53: -6.4
2.83: -4.6
3.33: -2.8
3.83: -1.7
4.83: -0.7
5.83: -0.3
7.83: -0.1

CBr and Oc1ccccn1, Br···C

3.31: -1.5
3.51: -3.0
3.71: -3.4
3.91: -3.2
4.11: -2.8
4.41: -2.2
4.71: -1.6
5.21: -1.0
5.71: -0.6
6.71: -0.3
7.71: -0.2
9.71: -0.1